Calculated isomers of C8H16O2P2 (isolated molecules, 298.15 K, from a machine-learned potential, ±2 kJ/mol)

isomer: relative enthalpy (kJ/mol)
CP(C)C(=O)/C=C\[C@H](O)P(C)C: 79
CP(C)C(=O)CCC(=O)P(C)C: 17
CP(C)CC(=O)/C=C(\O)P(C)C: 0